Isomers (computed, gas phase, 298.15 K):

C9H12S2Si (±0.2 kcal/mol)

isomer,enthalpy above the lowest of these (kcal/mol)
C=C[C@H]([SiH3])S/C=C/c1cccs1,0.0
C=C[C@H]([SiH3])S/C=C\c1cccs1,0.3

C13H13F3OS (±0.3 kcal/mol)

isomer,enthalpy above the lowest of these (kcal/mol)
C=C[C@H](CO)S/C=C/c1ccc(C(F)(F)F)cc1,0.0
C=C[C@H](CO)S/C=C\c1ccc(C(F)(F)F)cc1,0.6

C6H6N2O3 (±0.5 kcal/mol)

isomer,enthalpy above the lowest of these (kcal/mol)
N#CCCC(=O)/N=C\C(=O)O,0.0
CC(=O)O/C=N\C(=O)CC#N,0.7
CC(=O)CC(=O)O/N=C/C#N,42.3
C#CC/C=N/C(=O)C[N+](=O)[O-],109.5

C4H8N2O3 (±0.4 kcal/mol)

isomer,enthalpy above the lowest of these (kcal/mol)
NC(=O)CNCC(=O)O,0.0
N=C(CC(=O)O)OCN,10.8
O=CCNC(=O)NCO,13.0
NCOC(=O)NCC=O,14.3
N=C(CO)OCC(N)=O,19.5
CC(=O)ONCC(N)=O,33.3
CC(=O)CNC[N+](=O)[O-],85.1
CN(C[C@H]1CO1)[N+](=O)[O-],127.6